Calculated reaction thermochemistry (isolated molecules, 298.15 K, ±0.03 eV)

reaction: type; reaction enthalpy (eV); Gibbs energy of reaction (eV)
NC1Cc2ccncc2C1 + chlorine (ClCl) ⇌ NC1(Cl)Cc2ccncc2C1 + hydrogen chloride (Cl): chlorination of a saturated carbon; -1.558; -1.526
NC1Cc2ccncc2C1 + chlorine (ClCl) ⇌ NC1Cc2cnc(Cl)cc2C1 + hydrogen chloride (Cl): chlorination of the aromatic ring; -1.345; -1.325
NC1Cc2ccncc2C1 + nitric acid (O[N+](=O)[O-]) ⇌ NC1Cc2cnc([N+](=O)[O-])cc2C1 + water (O): nitration of the aromatic ring with nitric acid; -1.295; -1.237
NC1Cc2ccncc2C1 + chlorine (ClCl) ⇌ NC1Cc2ccnc(Cl)c2C1 + hydrogen chloride (Cl): chlorination of the aromatic ring; -1.395; -1.374
NC1Cc2ccncc2C1 + nitric acid (O[N+](=O)[O-]) ⇌ NC1Cc2ccnc([N+](=O)[O-])c2C1 + water (O): nitration of the aromatic ring with nitric acid; -1.284; -1.225
NC1Cc2ccncc2C1 + chlorine (ClCl) ⇌ NC1Cc2cnccc2C1Cl + hydrogen chloride (Cl): chlorination of a saturated carbon; -1.323; -1.298